## Computed enthalpies of isomers (isolated molecules, 298.15 K)

### C8H15ClO2 (±0.5 kcal/mol)

isomer: ΔH relative to the lowest isomer listed (kcal/mol)
- CC(C)CC[C@@H](Cl)CC(=O)O: 0.0
- CC(=O)OC[C@@H](Cl)C(C)(C)C: 6.7
- CC(C)(C)CC(=O)OCCCl: 8.6
- CC(C)CC(=O)C[C@@H](O)CCl: 16.4
- CC(C)[C@@H](O)CC(=O)CCCl: 17.7
- C[C@@]1(Cl)COCC[C@H]1CCO: 25.2
- O[C@@H](CCl)[C@@H](O)CC1CCC1: 39.2
- CO[C@@](O)(CCCl)C1CCC1: 42.2

### C8H13N5O2S (±0.7 kcal/mol)

- CCN(C(=O)OCSC)c1cc(N)nnn1: 0.0
- C=C(N)[C@@H](c1nnsn1)N(C=O)[C@H](C)CO: 3.5
- COCN[C@@H]1NSC[C@H]1/C=C/c1nnno1: 58.2

### C14H23NO7S (±0.3 kcal/mol)

- NC(=O)[C@@]1(S(=O)(=O)CC(=O)O)CCC[C@H]1OC[C@H]1CCCCO1: 0.0
- NC(=O)[C@@]1(S(=O)(=O)CC(=O)O)CCC[C@@H]1OC[C@@H]1CCCCO1: 1.1
- NC(=O)[C@@]1(S(=O)(=O)CC(=O)O)CCC[C@H]1OC[C@@H]1CCCCO1: 1.3
- NC(=O)[C@@]1(S(=O)(=O)CC(=O)O)CCC[C@@H]1OC[C@H]1CCCCO1: 5.7

### C12H10O3 (±0.2 kcal/mol)

- C#C[C@@H](O)/C=C/C(=O)Oc1ccccc1: 0.0
- C#C[C@@H](O)/C=C\C(=O)Oc1ccccc1: 0.6